# Calculated proton affinities of CC(=O)NC1CC(S(C)(=O)=O)OC1=O (isolated molecules, 298.15 K, ±0.6 kcal/mol)

ion formed: atom; proton affinity (kcal/mol)
CC(=[OH+])NC1CC(S(C)(=O)=O)OC1=O: O; 215.0